# Computed enthalpies of isomers (gas phase, 298.15 K)

## C12H14FNO (±0.2 kcal/mol)

isomer	ΔH relative to the lowest isomer listed (kcal/mol)
CN(/C=C/c1ccc(F)cc1)C[C@H]1CO1	0.0
CN(/C=C\c1ccc(F)cc1)C[C@H]1CO1	4.2

## C14H19NO2Si (±0.3 kcal/mol)

isomer	ΔH relative to the lowest isomer listed (kcal/mol)
Cc1ccc([C@H]2C(=O)NC(=O)[C@@H]2[Si](C)(C)C)cc1	0.0
Cc1ccc([C@H]2C(=O)NC(=O)[C@H]2[Si](C)(C)C)cc1	1.7

## C12H20O (±0.2 kcal/mol)

isomer	ΔH relative to the lowest isomer listed (kcal/mol)
C1CC[C@]23CCO[C@@H]2CCC[C@H]3C1	20.0
C1CC[C@]23CCO[C@H]2CCC[C@H]3C1	0.0
C1CC[C@]23CCO[C@H]2CCC[C@@H]3C1	1.4
C1CC[C@]23CCO[C@@H]2CCC[C@@H]3C1	2.8

## C5H8N2O2 (±0.4 kcal/mol)

isomer	ΔH relative to the lowest isomer listed (kcal/mol)
O=C(O)CC1=NNCC1	3.2
CC(=O)NCOCC#N	0.0
N#CN1CCO[C@H](O)C1	17.1
CC(=O)OC1=NNCC1	13.4
C#C[C@H](N)C(=O)NCO	28.5
C#CCNC(=O)OCN	23.6
COC(=O)C1=NNCC1	15.8
N#C[C@H]1CN(O)CCO1	49.0

## C11H12O3 (±0.2 kcal/mol)

isomer	ΔH relative to the lowest isomer listed (kcal/mol)
C=C(CO/C=C/c1ccco1)C(C)=O	0.8
C=C(CO/C=C\c1ccco1)C(C)=O	0.0

## C7H13NO3 (±0.2 kcal/mol)

isomer	ΔH relative to the lowest isomer listed (kcal/mol)
CO[C@H](O)/C=C\C(=O)N(C)C	0.0
CO[C@H](O)/C=C/C(=O)N(C)C	1.6

## C9H10O2 (±0.5 kcal/mol)

isomer	ΔH relative to the lowest isomer listed (kcal/mol)
COCCC#Cc1ccco1	75.9
C=C[C@H](O)Oc1ccccc1	30.0
C=C[C@H](O)/C=C/c1ccco1	52.2
C=C[C@H](C#CC)O/C=C/C=O	87.7
Oc1cccc(C2CC2)c1O	25.9
COC(=O)c1ccc(C)cc1	0.0
C=C/C=C/OCc1ccco1	60.8
CC#CCC=C=CCC(=O)O	71.4

## C12H21N3OS (±0.3 kcal/mol)

isomer	ΔH relative to the lowest isomer listed (kcal/mol)
CNc1snnc1C[C@H]1CCC[C@H](CCO)C1	0.0
CNc1snnc1C[C@H]1CCC[C@@H](CCO)C1	0.8